**Geometry and vibrations, computed (isolated molecules, Å, at the energy minimum)**

**C=C[C@@H](O/C=C\C(N)=O)C(N)=O, C7H10N2O3**

22
C=C[C@@H](O/C=C\C(N)=O)C(N)=O
H -1.20 -4.28 1.34
H 1.09 0.70 1.04
H 0.22 -1.90 -1.10
C -0.52 -2.35 0.86
H -0.80 -1.90 1.80
N 1.81 -0.01 0.97
C 1.62 -1.18 0.34
O 2.47 -2.02 0.14
H -0.44 -4.09 -0.33
N -1.00 3.91 -0.22
H -1.10 4.49 0.60
H -0.34 -0.07 -2.19
H -0.48 2.34 -2.24
H -1.54 4.14 -1.04
H 2.75 0.20 1.27
C -0.73 -3.64 0.61
O -0.02 2.31 1.02
C -0.48 1.84 -1.28
O -0.57 -0.22 -0.15
C 0.17 -1.44 -0.11
C -0.44 0.50 -1.27
C -0.49 2.67 -0.06

Frequencies (harmonic, cm-1): 42, 45, 60, 84, 122, 124, 203, 220, 286, 291, 325, 365, 409, 424, 490, 513, 538, 573, 597, 634, 714, 732, 779, 794, 796, 895, 917, 951, 963, 978, 1009, 1051, 1106, 1119, 1144, 1192, 1276, 1282, 1312, 1326, 1348, 1399, 1462, 1473, 1628, 1644, 1689, 1698, 1744, 1767, 3059, 3138, 3153, 3176, 3205, 3247, 3448, 3606, 3682, 3744
Zero-point energy: 455 kJ/mol
Entropy at 298.15 K (vibrations below 60 cm^-1 counted as 60): 470.4 J/(mol K)
Rotational constants (GHz): 1.784, 0.517, 0.465

**Cc1cccc(/C=C\[C@@H]2CCCCN2)c1S(=O)(=O)NC1CCCC1, C19H28N2O2S**

52
Cc1cccc(/C=C\[C@@H]2CCCCN2)c1S(=O)(=O)NC1CCCC1
O -2.18 2.91 0.48
H 1.75 -1.34 -1.90
C 3.01 -2.32 -0.46
H 1.90 -3.07 -2.17
H -3.45 -2.54 3.39
H -3.56 1.01 -0.60
H 3.93 -2.10 -1.00
H 1.54 -2.56 1.87
C 1.35 -0.53 2.50
C -4.10 0.88 0.34
C 1.49 -1.56 1.41
N 0.39 -1.50 0.43
C -3.02 -1.68 2.91
C -3.77 -0.94 2.00
H -0.73 2.88 -1.66
C 1.78 2.84 -2.73
H 1.44 3.22 -0.58
H -0.99 1.34 -3.43
C 2.81 -1.33 0.67
H 1.92 1.57 -0.98
C 1.34 2.43 -1.33
H 0.92 2.13 -4.62
C 0.53 -2.53 -0.61
H 3.63 -1.39 1.39
H -5.00 0.29 0.16
H 1.35 3.81 -2.97
H 1.90 0.94 -3.78
C -0.10 2.00 -1.55
C 0.26 0.12 2.94
H -0.15 0.35 -0.24
H 2.86 2.92 -2.84
S -1.19 1.95 0.86
H 2.29 -0.24 2.94
C -0.06 1.22 -2.87
C 1.81 -2.30 -1.40
C -3.24 0.18 1.36
H 0.04 0.15 -2.65
O -0.10 2.43 1.66
H -0.48 -1.65 0.91
C -1.93 0.57 1.69
H -1.12 -1.87 3.89
H 2.80 -0.31 0.28
H -4.78 -1.25 1.76
H 0.41 0.89 3.68
H -4.39 1.87 0.67
C 1.17 1.75 -3.63
C -1.72 -1.30 3.19
H -0.35 -2.47 -1.25
H 0.55 -3.54 -0.17
N -0.70 1.18 -0.49
H 3.12 -3.33 -0.04
C -1.15 -0.18 2.58

Frequencies (harmonic, cm-1): 15, 20, 37, 45, 54, 63, 82, 90, 102, 134, 161, 181, 203, 214, 216, 231, 236, 253, 276, 287, 321, 324, 345, 392, 410, 428, 446, 470, 491, 501, 519, 525, 539, 559, 564, 588, 596, 612, 672, 710, 731, 765, 779, 785, 796, 819, 826, 842, 850, 873, 892, 897, 911, 920, 930, 935, 948, 955, 960, 982, 986, 996, 1000, 1007, 1045, 1056, 1065, 1076, 1076, 1088, 1098, 1119, 1129, 1141, 1146, 1160, 1174, 1187, 1196, 1210, 1216, 1221, 1231, 1252, 1266, 1278, 1287, 1289, 1294, 1299, 1303, 1321, 1326, 1333, 1348, 1356, 1359, 1363, 1369, 1386, 1388, 1390, 1407, 1421, 1428, 1445, 1479, 1487, 1487, 1491, 1492, 1495, 1497, 1498, 1501, 1505, 1511, 1523, 1529, 1622, 1623, 1702, 2906, 2954, 3022, 3023, 3030, 3031, 3045, 3047, 3055, 3058, 3069, 3078, 3080, 3083, 3088, 3095, 3106, 3116, 3122, 3132, 3141, 3144, 3178, 3179, 3189, 3203, 3247, 3510
Zero-point energy: 1186 kJ/mol
Entropy at 298.15 K (vibrations below 60 cm^-1 counted as 60): 660.2 J/(mol K)
Rotational constants (GHz): 0.274, 0.220, 0.158

**CC(C)(C)C1(CCOc2cnc(S)nc2C(F)(F)F)CC1, C14H19F3N2OS**

40
CC(C)(C)C1(CCOc2cnc(S)nc2C(F)(F)F)CC1
C -0.55 -2.80 0.64
H 1.35 1.64 0.11
H 0.83 -0.11 3.49
H -1.29 -0.13 2.14
H -1.04 -1.87 3.24
S -2.03 5.32 -4.02
C -2.42 0.58 -2.39
C 0.88 0.23 2.47
O 0.16 0.72 -1.31
C -0.27 1.84 -1.92
C 0.70 -0.75 1.35
F -2.65 0.27 -1.11
H 2.62 -0.62 0.40
H -0.41 -3.51 3.18
C -0.14 -2.46 3.06
H 2.17 -3.05 0.59
N -0.07 4.10 -2.67
H 1.58 1.04 2.31
C -1.30 3.97 -3.18
C 1.56 -0.53 0.12
H -1.52 -2.30 0.73
N -2.06 2.87 -3.11
F -3.59 0.75 -2.99
H 1.37 -1.30 -0.63
H 2.21 0.97 -1.29
H -0.57 1.05 0.98
C 0.44 -2.24 1.67
C -0.39 0.24 1.67
H -0.20 -2.66 -0.38
H 0.58 -2.22 3.84
C -1.55 1.83 -2.49
H 1.43 3.15 -1.64
H -0.97 6.12 -3.84
H 1.59 -4.05 1.91
C 1.39 0.80 -0.59
C 1.76 -3.02 1.60
C 0.43 3.03 -2.05
H -0.70 -3.87 0.81
F -1.81 -0.46 -2.96
H 2.50 -2.59 2.26

Frequencies (harmonic, cm-1): 16, 20, 28, 47, 68, 84, 102, 126, 143, 171, 201, 220, 240, 256, 270, 289, 290, 300, 305, 319, 329, 339, 357, 377, 382, 388, 390, 440, 454, 471, 500, 507, 544, 549, 625, 632, 662, 696, 711, 772, 783, 804, 810, 856, 890, 903, 931, 932, 939, 945, 950, 955, 963, 969, 1038, 1041, 1056, 1063, 1072, 1086, 1105, 1118, 1181, 1186, 1191, 1200, 1226, 1241, 1252, 1257, 1258, 1303, 1310, 1316, 1342, 1351, 1391, 1400, 1403, 1406, 1428, 1431, 1473, 1478, 1481, 1489, 1494, 1497, 1512, 1517, 1521, 1526, 1535, 1594, 1633, 2723, 3017, 3028, 3031, 3038, 3041, 3066, 3093, 3101, 3104, 3110, 3112, 3116, 3119, 3135, 3160, 3202, 3228, 3243
Zero-point energy: 833 kJ/mol
Entropy at 298.15 K (vibrations below 60 cm^-1 counted as 60): 624.7 J/(mol K)
Rotational constants (GHz): 0.575, 0.144, 0.127

**C[S@@](=O)c1cc(-c2ccc(C#N)cc2)no1, C11H8N2O2S**

24
C[S@@](=O)c1cc(-c2ccc(C#N)cc2)no1
H 2.82 1.95 2.26
C -0.57 0.07 -0.26
O -2.25 -0.89 -1.23
C 3.86 3.56 0.41
H -3.47 -4.74 -0.55
C -1.10 -0.88 0.66
N -1.25 0.07 -1.39
H 0.49 1.72 -2.10
C -2.82 -3.88 -0.70
H 2.43 3.24 -1.81
H -0.78 -1.13 1.66
H 0.90 0.44 1.97
C 2.08 2.62 -0.99
C 2.74 2.69 0.24
H -2.98 -3.46 -1.69
C -2.12 -1.43 -0.02
C 0.57 0.98 -0.09
C 1.23 1.05 1.14
C 1.01 1.77 -1.15
O -2.79 -3.11 1.83
H -1.78 -4.15 -0.54
C 2.31 1.90 1.31
N 4.77 4.27 0.55
S -3.30 -2.66 0.53

Frequencies (harmonic, cm-1): 8, 38, 63, 68, 104, 133, 169, 196, 223, 239, 292, 320, 352, 389, 403, 430, 466, 511, 553, 557, 582, 653, 654, 691, 692, 746, 788, 827, 852, 867, 934, 953, 962, 976, 978, 991, 999, 1040, 1058, 1131, 1134, 1149, 1202, 1223, 1270, 1307, 1332, 1336, 1413, 1454, 1460, 1470, 1482, 1562, 1593, 1623, 1664, 2282, 3047, 3158, 3165, 3200, 3205, 3216, 3219, 3290
Zero-point energy: 445 kJ/mol
Entropy at 298.15 K (vibrations below 60 cm^-1 counted as 60): 505.4 J/(mol K)
Rotational constants (GHz): 1.869, 0.177, 0.165

**CC(C)(C)C1CCN(c2ccccc2)CC1, C15H23N**

39
CC(C)(C)C1CCN(c2ccccc2)CC1
H 0.05 -1.85 0.67
H -4.60 3.26 1.50
H 3.78 0.55 1.07
C -2.59 1.01 -0.06
H 2.42 -1.19 2.33
H 0.90 0.33 1.72
H -0.49 2.17 0.89
H 0.45 -2.22 -1.00
H 3.64 -2.33 1.78
C -4.70 1.26 -1.22
C -3.03 1.96 0.88
H 4.86 -0.65 0.38
H 4.12 -2.63 -0.68
H -5.34 0.98 -2.05
H -6.10 2.66 -0.39
H -2.41 2.20 1.73
C 3.14 -2.20 -0.90
H 1.85 1.45 0.74
H -3.13 -0.04 -1.86
H 2.42 -3.02 -0.94
H 1.62 -0.05 -1.21
C -4.28 2.54 0.76
C 0.25 -1.41 -0.31
H -0.84 -0.32 -1.81
C 2.78 -1.17 0.18
C -1.00 -0.68 -0.78
C -3.44 0.68 -1.11
C -0.21 1.37 0.21
C 3.91 -0.14 0.24
H 3.96 0.43 -0.68
H -1.84 -1.37 -0.79
C 1.45 -0.47 -0.21
C -5.13 2.20 -0.29
H 1.94 -2.68 1.51
H -0.02 1.82 -0.78
C 2.68 -1.88 1.53
C 1.06 0.69 0.70
H 3.18 -1.73 -1.88
N -1.32 0.42 0.12

Frequencies (harmonic, cm-1): 28, 41, 63, 98, 141, 194, 219, 236, 253, 254, 269, 288, 312, 340, 357, 390, 405, 418, 431, 450, 482, 485, 533, 540, 625, 634, 707, 752, 771, 781, 826, 837, 856, 904, 935, 948, 949, 957, 962, 970, 980, 996, 1006, 1013, 1030, 1049, 1053, 1068, 1079, 1108, 1136, 1138, 1172, 1185, 1203, 1208, 1218, 1260, 1264, 1283, 1288, 1304, 1327, 1339, 1343, 1365, 1373, 1385, 1391, 1401, 1403, 1407, 1426, 1430, 1478, 1487, 1488, 1492, 1493, 1498, 1500, 1512, 1514, 1517, 1527, 1537, 1627, 1652, 2922, 2930, 2973, 3024, 3027, 3033, 3041, 3046, 3088, 3094, 3095, 3096, 3100, 3105, 3114, 3116, 3117, 3120, 3178, 3184, 3197, 3208, 3218
Zero-point energy: 925 kJ/mol
Entropy at 298.15 K (vibrations below 60 cm^-1 counted as 60): 511.8 J/(mol K)
Rotational constants (GHz): 1.662, 0.226, 0.212

**Cc1ccc2c(C(=O)C[C@@H]3CCCCN3)cccc2c1, C18H21NO**

41
Cc1ccc2c(C(=O)C[C@@H]3CCCCN3)cccc2c1
H 2.61 2.81 -3.22
C -2.11 -2.68 1.19
C -5.01 -3.72 -1.06
C -3.20 -3.40 0.65
H 0.94 -0.81 2.68
H 4.13 4.44 -2.03
H 1.74 3.83 -2.09
C -0.36 -2.52 2.86
C -3.86 -2.96 -0.48
C -2.36 -1.05 -0.58
H 2.66 0.97 -1.56
H -2.06 -0.13 -1.07
H -5.26 -4.59 -0.47
H 2.93 4.56 0.12
O -0.80 1.29 0.02
H 4.58 4.02 0.41
H 0.15 -2.90 3.73
H -3.52 -4.31 1.14
H 3.79 1.82 0.60
H 1.12 2.90 0.22
C -3.41 -1.77 -1.09
H -1.80 -4.09 2.79
H 1.00 1.50 -1.81
H 1.50 1.11 1.93
C 0.09 -1.33 2.25
H -4.79 -4.05 -2.08
C -1.67 -1.48 0.58
H -3.91 -1.42 -1.98
C 1.85 2.10 0.08
C -1.44 -3.18 2.34
C 3.80 3.52 -1.55
H 4.57 2.77 -1.72
C 3.63 3.74 -0.05
C -0.06 0.52 0.62
C 1.97 1.81 -1.42
C 2.49 3.04 -2.16
H -5.90 -3.09 -1.12
H 2.02 0.02 0.66
C 1.39 0.89 0.87
N 3.11 2.57 0.66
C -0.55 -0.79 1.15

Frequencies (harmonic, cm-1): 18, 28, 51, 79, 95, 106, 128, 150, 180, 205, 221, 244, 278, 282, 320, 345, 382, 410, 438, 447, 454, 462, 486, 502, 518, 559, 590, 606, 646, 665, 712, 747, 762, 798, 808, 821, 837, 838, 854, 868, 890, 907, 923, 934, 951, 970, 973, 988, 992, 998, 1026, 1066, 1073, 1081, 1091, 1107, 1121, 1142, 1148, 1180, 1183, 1195, 1199, 1227, 1235, 1253, 1268, 1287, 1294, 1304, 1339, 1349, 1370, 1376, 1382, 1389, 1394, 1398, 1406, 1414, 1419, 1460, 1462, 1476, 1489, 1491, 1492, 1493, 1499, 1506, 1510, 1549, 1622, 1641, 1678, 1733, 2998, 3014, 3024, 3026, 3028, 3037, 3044, 3072, 3072, 3079, 3088, 3089, 3101, 3127, 3164, 3173, 3176, 3198, 3212, 3247, 3473
Zero-point energy: 925 kJ/mol
Entropy at 298.15 K (vibrations below 60 cm^-1 counted as 60): 562.0 J/(mol K)
Rotational constants (GHz): 0.803, 0.150, 0.131